# Conformers of O=C(O)C/C=N\C(=O)Cc1ccc(Cl)cc1 (calculated, gas phase, atoms numbered as in the SMILES, hydrogens last, from a machine-learned potential, ±0.4 kJ/mol)

conformer  shape                                                                                                                       energy above the lowest (kJ/mol)
1          O1-C2-O3-H17 -2°; O1-C2-C4-C5 13°; C2-C4-C5-N6 130°; C5-N6-C7-O8 77°; N6-C7-C9-C10 77°                                      0.0
2          O1-C2-O3-H17 179°; O1-C2-C4-C5 -113°; C2-C4-C5-N6 -100°; C5-N6-C7-O8 64°; N6-C7-C9-C10 78°; hydrogen bond O3-H···O8 1.79 Å  3.4
3          O1-C2-O3-H17 2°; O1-C2-C4-C5 -165°; C2-C4-C5-N6 118°; C5-N6-C7-O8 74°; N6-C7-C9-C10 57°                                     6.5